# Bond dissociation enthalpies of OCC(Br)C1CC1, computed (isolated molecules, 298.15 K, machine-learned potential, ±0.4 kcal/mol)

| bond | radicals formed | bond dissociation enthalpy (kcal/mol) |
| --- | --- | --- |
| C-O | hydroxyl radical ([OH]) + [CH2]C(Br)C1CC1 | 93.4 |
| C-C | [CH2]O + Br[CH]C1CC1 | 85.4 |
| C-Br | OC[CH]C1CC1 + bromine atom ([Br]) | 71.0 |
| C-C | OC[CH]Br + [CH]1CC1 | 100.4 |
| O-H | [O]CC(Br)C1CC1 + hydrogen atom ([H]) | 106.6 |
| C-H | O[CH]C(Br)C1CC1 + hydrogen atom ([H]) | 93.5 |
| C-H | OC[C](Br)C1CC1 + hydrogen atom ([H]) | 97.0 |
| C-H | OCC(Br)[C]1CC1 + hydrogen atom ([H]) | 104.2 |
| C-H | OCC(Br)C1[CH]C1 + hydrogen atom ([H]) | 108.7 |